Conformers, computed (gas phase, atoms numbered as in the SMILES, hydrogens last, ±0.004 eV)

CS/C=C/C=C/C=C\[Si](C)(C)C:

conformer,shape,ΔE (eV)
1,C1-S2-C3-C4 154°; C3-C4-C5-C6 -180°; C5-C6-C7-C8 -180°; C7-C8-Si9-C10 180°,0.000
2,C1-S2-C3-C4 -179°; C3-C4-C5-C6 180°; C5-C6-C7-C8 180°; C7-C8-Si9-C10 -180°,0.007
3,C1-S2-C3-C4 176°; C3-C4-C5-C6 179°; C5-C6-C7-C8 179°; C7-C8-Si9-C10 -35°,0.030
4,C1-S2-C3-C4 151°; C3-C4-C5-C6 -26°; C5-C6-C7-C8 -179°; C7-C8-Si9-C10 179°,0.113

CS/C=C/C=C\C=C/[Si](C)(C)C:

conformer,shape,ΔE (eV)
1,C1-S2-C3-C4 0°; C3-C4-C5-C6 179°; C5-C6-C7-C8 180°; C7-C8-Si9-C10 62°,0.000
2,C1-S2-C3-C4 -153°; C3-C4-C5-C6 -180°; C5-C6-C7-C8 179°; C7-C8-Si9-C10 -180°,0.073
3,C1-S2-C3-C4 -180°; C3-C4-C5-C6 -180°; C5-C6-C7-C8 -180°; C7-C8-Si9-C10 180°,0.078

O=C(Cc1cccs1)C(=O)CC1CCC1:

conformer,shape,ΔE (eV)
1,O1-C2-C3-C4 113°; C2-C3-C4-C5 105°; O1-C2-C9-O10 150°; C2-C9-C11-C12 -68°; C9-C11-C12-C13 -65°,0.000
2,O1-C2-C3-C4 104°; C2-C3-C4-C5 83°; O1-C2-C9-O10 154°; C2-C9-C11-C12 -85°; C9-C11-C12-C13 177°,0.007
3,O1-C2-C3-C4 -106°; C2-C3-C4-C5 -87°; O1-C2-C9-O10 -158°; C2-C9-C11-C12 90°; C9-C11-C12-C13 -53°,0.035
4,O1-C2-C3-C4 -109°; C2-C3-C4-C5 -86°; O1-C2-C9-O10 -152°; C2-C9-C11-C12 173°; C9-C11-C12-C13 -171°,0.059
5,O1-C2-C3-C4 104°; C2-C3-C4-C5 92°; O1-C2-C9-O10 161°; C2-C9-C11-C12 172°; C9-C11-C12-C13 -176°,0.062

CC(C)c1nc(C[C@@H](B(O)O)[C@@]2(CN)CN2)cs1:

conformer,shape,ΔE (eV)
1,C1-C2-C4-N5 64°; N5-C6-C7-C8 -37°; C6-C7-C8-B9 168°; C7-C8-B9-O10 0°; C8-B9-O10-H29 -179°; hydrogen bond O11-H···N14 1.81 Å,0.000
2,C1-C2-C4-N5 58°; N5-C6-C7-C8 68°; C6-C7-C8-B9 -66°; C7-C8-B9-O10 -162°; C8-B9-O10-H29 -180°; hydrogen bond O11-H···N5 1.77 Å,0.008
3,C1-C2-C4-N5 -53°; N5-C6-C7-C8 88°; C6-C7-C8-B9 177°; C7-C8-B9-O10 11°; C8-B9-O10-H29 0°,0.191
4,C1-C2-C4-N5 -21°; N5-C6-C7-C8 29°; C6-C7-C8-B9 -50°; C7-C8-B9-O10 133°; C8-B9-O10-H29 175°,0.343
5,C1-C2-C4-N5 -85°; N5-C6-C7-C8 48°; C6-C7-C8-B9 -68°; C7-C8-B9-O10 -49°; C8-B9-O10-H29 179°,0.415

O=C(O)[C@@H](CCl)NOC(F)(F)F:

conformer,shape,ΔE (eV)
1,O1-C2-O3-H13 1°; O1-C2-C4-C5 -111°; C2-C4-C5-Cl6 60°; C2-C4-N7-O8 68°; C4-N7-O8-C9 119°,0.000
2,O1-C2-O3-H13 -1°; O1-C2-C4-C5 62°; C2-C4-C5-Cl6 65°; C2-C4-N7-O8 -177°; C4-N7-O8-C9 -122°,0.051
3,O1-C2-O3-H13 2°; O1-C2-C4-C5 -72°; C2-C4-C5-Cl6 -59°; C2-C4-N7-O8 65°; C4-N7-O8-C9 121°,0.052
4,O1-C2-O3-H13 -175°; O1-C2-C4-C5 26°; C2-C4-C5-Cl6 -176°; C2-C4-N7-O8 -75°; C4-N7-O8-C9 151°,0.055
5,O1-C2-O3-H13 -179°; O1-C2-C4-C5 31°; C2-C4-C5-Cl6 71°; C2-C4-N7-O8 164°; C4-N7-O8-C9 -122°,0.073

C#CC/C=C/OC(C)=O:

conformer,shape,ΔE (eV)
1,C2-C3-C4-C5 0°; C4-C5-O6-C7 -179°; C5-O6-C7-C8 -180°,0.000
2,C2-C3-C4-C5 121°; C4-C5-O6-C7 -178°; C5-O6-C7-C8 -179°,0.017
3,C2-C3-C4-C5 0°; C4-C5-O6-C7 -3°; C5-O6-C7-C8 179°,0.122
4,C2-C3-C4-C5 120°; C4-C5-O6-C7 -17°; C5-O6-C7-C8 179°,0.156
5,C2-C3-C4-C5 3°; C4-C5-O6-C7 154°; C5-O6-C7-C8 -4°,0.255